Relaxed molecules: calculated positions (Å); atoms in no particular order

atom	x (Å)	y (Å)	z (Å)
F1	-0.919	2.484	0.270
H2	-0.899	0.725	-1.586
F3	1.122	1.888	-0.230
N4	0.779	-1.457	0.543
O5	1.698	-2.126	0.103
C6	-0.586	0.371	-0.611
H7	-0.196	-1.720	-1.312
H8	0.102	1.128	1.316
O9	0.620	-1.107	1.697
C10	-0.222	-1.036	-0.478
C11	-0.049	1.448	0.290
O12	-1.446	-0.596	0.000

Bonds of each atom but hydrogen, with their lengths:
F1: C11 1.353
F3: C11 1.355
N4: O5 1.219, O9 1.216, C10 1.491
O5: N4 1.219
C6: H2 1.083, C10 1.459, C11 1.503, O12 1.431
O9: N4 1.216
C10: N4 1.491, C6 1.459, H7 1.079, O12 1.386
C11: F1 1.353, F3 1.355, C6 1.503, H8 1.085
O12: C6 1.431, C10 1.386

Double bond: N4=O9

SMILES: O=[N+]([O-])[C@H]1O[C@H]1C(F)F

Atoms in the order of the SMILES: O9, N4, O5, C10, O12, C6, C11, F1, F3

---

atom	x (Å)	y (Å)	z (Å)
C1	-0.183	-0.400	0.086
C2	0.041	3.023	1.741
C3	0.307	1.327	3.439
C4	-0.092	2.029	0.782
C5	-0.031	0.676	1.124
C6	0.259	-1.181	-2.189
C7	0.241	2.661	3.067
H8	0.383	-0.660	-3.137
H9	-1.413	-2.373	-1.483
H10	-1.648	0.638	-1.108
H11	-1.879	-1.202	-2.705
F12	2.229	-2.358	-2.726
H13	-2.360	-0.622	-0.103
C14	0.947	-2.507	-2.367
C15	-1.492	-0.366	-0.709
H16	1.837	-0.757	-0.704
F17	0.356	-3.248	-3.315
C18	0.168	0.346	2.463
H19	0.464	1.062	4.475
C20	0.872	-0.368	-1.028
H21	-0.007	4.067	1.471
F22	0.940	-3.236	-1.239
C23	-1.237	-1.359	-1.842
H24	-0.245	2.320	-0.250
Cl25	0.413	3.894	4.271
H26	0.217	-0.696	2.751
H27	-0.120	-1.369	0.587
H28	1.030	0.661	-1.351

Bonds of each atom but hydrogen, with their lengths:
C1: C5 1.503, C15 1.532, C20 1.535, H27 1.093
C2: C4 1.388, C7 1.389, H21 1.079
C3: C7 1.386, C18 1.391, H19 1.081
C4: C2 1.388, C5 1.397, H24 1.083
C5: C1 1.503, C4 1.397, C18 1.393
C6: H8 1.089, C14 1.504, C20 1.544, C23 1.546
C7: C2 1.389, C3 1.386, Cl25 1.732
F12: C14 1.340
C14: C6 1.504, F12 1.340, F17 1.341, F22 1.343
C15: C1 1.532, H10 1.092, H13 1.089, C23 1.528
F17: C14 1.341
C18: C3 1.391, C5 1.393, H26 1.082
C20: C1 1.535, C6 1.544, H16 1.090, H28 1.090
F22: C14 1.343
C23: C6 1.546, H9 1.090, H11 1.087, C15 1.528
Cl25: C7 1.732

Aromatic bonds: C2:C4, C2:C7, C3:C7, C3:C18, C4:C5, C5:C18

SMILES: FC(F)(F)[C@H]1CC[C@H](c2ccc(Cl)cc2)C1

Atoms in the order of the SMILES: F17, C14, F22, F12, C6, C23, C15, C1, C5, C4, C2, C7, Cl25, C3, C18, C20

---

atom	x (Å)	y (Å)	z (Å)
C1	0.519	0.494	3.931
C2	0.216	-0.311	1.280
H3	-0.721	-2.062	2.062
H4	-1.118	0.871	-3.533
C5	-0.095	-0.721	3.629
H6	0.605	1.285	-3.445
H7	-0.459	-1.356	4.425
H8	1.450	2.243	3.115
C9	-0.979	-1.589	-2.437
O10	0.028	-0.793	0.018
F11	-1.196	-2.010	-3.715
H12	-0.806	-2.464	-1.815
F13	-2.137	-1.007	-2.023
C14	0.975	1.297	2.897
C15	-0.340	1.259	-1.450
C16	0.466	0.005	-1.056
C17	0.828	0.905	1.567
H18	1.004	-1.101	-2.924
C19	0.165	-0.611	-2.433
H20	-1.362	1.181	-1.087
C21	-0.220	0.805	-2.925
H22	1.533	0.222	-0.953
H23	1.181	1.551	0.778
H24	0.635	0.807	4.958
H25	0.076	2.228	-1.182
C26	-0.247	-1.125	2.314

Bonds of each atom but hydrogen, with their lengths:
C1: C5 1.394, C14 1.386, H24 1.080
C2: O10 1.364, C17 1.391, C26 1.395
C5: C1 1.394, H7 1.081, C26 1.384
C9: F11 1.363, H12 1.087, F13 1.361, C19 1.505
O10: C2 1.364, C16 1.408
F11: C9 1.363
F13: C9 1.361
C14: C1 1.386, H8 1.081, C17 1.394
C15: C16 1.542, H20 1.087, C21 1.548, H25 1.088
C16: O10 1.408, C15 1.542, C19 1.538, H22 1.094
C17: C2 1.391, C14 1.394, H23 1.079
C19: C9 1.505, C16 1.538, H18 1.089, C21 1.548
C21: H4 1.086, H6 1.087, C15 1.548, C19 1.548
C26: C2 1.395, H3 1.080, C5 1.384

Aromatic bonds: C1:C5, C1:C14, C2:C17, C2:C26, C5:C26, C14:C17

SMILES: FC(F)[C@H]1CC[C@H]1Oc1ccccc1

Atoms in the order of the SMILES: F13, C9, F11, C19, C21, C15, C16, O10, C2, C17, C14, C1, C5, C26

---

atom	x (Å)	y (Å)	z (Å)
H1	-3.108	0.919	-0.708
C2	0.006	-1.253	0.277
C3	-1.516	-0.038	-1.523
C4	0.638	-0.178	-0.074
H5	2.604	-0.232	1.580
N6	-2.195	0.559	-0.506
C7	2.076	0.713	1.467
H8	-1.938	0.379	0.446
O9	-1.903	-0.015	-2.677
H10	1.299	0.794	2.226
C11	-0.226	-0.709	-1.146
O12	1.496	0.797	0.161
H13	-0.214	-2.071	0.933
H14	2.767	1.544	1.546
H15	0.216	-1.212	-2.000

Bonds of each atom but hydrogen, with their lengths:
C2: C4 1.295, C11 1.541, H13 1.071
C3: N6 1.361, O9 1.217, C11 1.502
C4: C2 1.295, C11 1.476, O12 1.320
N6: H1 1.002, C3 1.361, H8 1.002
C7: H5 1.088, H10 1.089, O12 1.431, H14 1.084
O9: C3 1.217
C11: C2 1.541, C3 1.502, C4 1.476, H15 1.085
O12: C4 1.320, C7 1.431

Double bonds: C2=C4, C3=O9

SMILES: COC1=C[C@H]1C(N)=O

Atoms in the order of the SMILES: C7, O12, C4, C2, C11, C3, N6, O9

---

atom	x (Å)	y (Å)	z (Å)
H1	-0.736	-0.703	1.197
H2	0.696	-1.101	-4.437
C3	0.685	-0.890	-3.380
H4	1.621	-0.933	-2.845
C5	-0.033	-0.026	0.734
C6	0.427	1.059	1.361
H7	-1.399	-0.552	-3.380
H8	-0.875	1.140	4.310
C9	-0.765	0.673	3.337
H10	1.122	1.735	0.880
C11	-0.483	-0.590	-2.809
H12	0.852	-1.338	-0.714
H13	-0.375	-0.339	3.453
C14	0.411	-0.338	-0.649
H15	1.160	0.384	-0.988
H16	-1.732	0.633	2.833
O17	-0.723	-0.292	-1.512
O18	0.146	1.479	2.611

Bonds of each atom but hydrogen, with their lengths:
C3: H2 1.078, H4 1.079, C11 1.334
C5: H1 1.080, C6 1.335, C14 1.486
C6: C5 1.335, H10 1.082, O18 1.348
C9: H8 1.085, H13 1.091, H16 1.091, O18 1.417
C11: C3 1.334, H7 1.080, O17 1.352
C14: C5 1.486, H12 1.095, H15 1.094, O17 1.426
O17: C11 1.352, C14 1.426
O18: C6 1.348, C9 1.417

Double bonds: C3=C11, C5=C6

SMILES: C=COC/C=C/OC

Atoms in the order of the SMILES: C3, C11, O17, C14, C5, C6, O18, C9

---

atom	x (Å)	y (Å)	z (Å)
S1	0.755	-0.799	-0.612
O2	0.463	-2.201	-0.662
H3	-1.047	-1.939	1.111
H4	-1.055	-0.313	-2.041
O5	2.112	-0.340	-0.545
H6	-0.044	1.997	0.234
H7	0.137	1.031	-1.972
Br8	-1.905	-0.425	2.929
C9	-0.110	-0.078	0.759
H10	-0.369	1.672	1.940
C11	-0.918	-0.911	1.411
C12	-0.003	-0.044	-2.017
H13	0.517	-0.453	-2.882
H14	1.266	1.456	1.275
C15	0.202	1.347	1.074

Bonds of each atom but hydrogen, with their lengths:
S1: O2 1.433, O5 1.434, C9 1.774, C12 1.766
O2: S1 1.433
O5: S1 1.434
Br8: C11 1.875
C9: S1 1.774, C11 1.331, C15 1.492
C11: H3 1.079, Br8 1.875, C9 1.331
C12: S1 1.766, H4 1.086, H7 1.085, H13 1.089
C15: H6 1.090, C9 1.492, H10 1.087, H14 1.088

Double bonds: S1=O2, S1=O5, C9=C11

SMILES: C/C(=C\Br)S(C)(=O)=O

Atoms in the order of the SMILES: C15, C9, C11, Br8, S1, C12, O5, O2